**Conformers of C#C[C@@H]1CC[C@@H]1N[C@H](c1cc(F)co1)[N+](=O)[O-] (calculated, gas phase, atoms numbered as in the SMILES, hydrogens last, machine-learned potential, ±0.1 kcal/mol)**

{"conformer": "1", "shape": "C5-C6-N7-C8 167°; C6-N7-C8-C9 -172°; N7-C8-C9-C10 8°; N7-C8-N15-O16 78°", "energy_above_the_lowest_kcal_per_mol": 0.00}
{"conformer": "2", "shape": "C5-C6-N7-C8 81°; C6-N7-C8-C9 -177°; N7-C8-C9-C10 10°; N7-C8-N15-O16 45°", "energy_above_the_lowest_kcal_per_mol": 0.13}
{"conformer": "3", "shape": "C5-C6-N7-C8 81°; C6-N7-C8-C9 -180°; N7-C8-C9-C10 -78°; N7-C8-N15-O16 39°", "energy_above_the_lowest_kcal_per_mol": 0.76}
{"conformer": "4", "shape": "C5-C6-N7-C8 69°; C6-N7-C8-C9 -176°; N7-C8-C9-C10 15°; N7-C8-N15-O16 44°", "energy_above_the_lowest_kcal_per_mol": 1.52}
{"conformer": "5", "shape": "C5-C6-N7-C8 171°; C6-N7-C8-C9 28°; N7-C8-C9-C10 -94°; N7-C8-N15-O16 49°", "energy_above_the_lowest_kcal_per_mol": 2.46}